Computed heats of reaction (isolated molecules, 298.15 K, ±2 kJ/mol)

reaction: reaction enthalpy (kJ/mol)
- C=C=CCN(C)C + bromine, BrBr = CN(C)CC=C(Br)CBr: -160.2
- C=C=CCN(C)C + bromine, BrBr = C=C(Br)C(Br)CN(C)C: -158.3
- C=C=CCN(C)C + chlorine, ClCl = C=C=CC(Cl)N(C)C + hydrogen chloride, Cl: -142.2
- C=C=CCN(C)C + hydrogen chloride, Cl = C=C(Cl)CCN(C)C: -108.4
- C=C=CCNC(C)=O + hydrogen bromide, Br = C=CC(Br)CNC(C)=O: -122.3
- C=C=CCNC(C)=O + bromine, BrBr = CC(=O)NCC=C(Br)CBr: -160.1
- C=C=CCNC(C)=O + water, O = CC(=O)NCC=C(C)O: -141.1
- C=C=CCNC(C)=O + 1,3-butadiene, C=CC=C = CC(=O)NCC=C1CC=CCC1: -210.4
- C=C=CCOC(C)=O + hydrogen, [H][H] = CC=CCOC(C)=O: -173.5
- C=C=CCOC(C)=O + hydrogen bromide, Br = CC(=O)OCC=CCBr: -113.0
- C=C=CCOC(C)=O + water, O = C=C=CCO + acetic acid, CC(=O)O: 15.3
- C=C=CCOC(C)=O + hydrogen bromide, Br = C=CC(Br)COC(C)=O: -116.4